Dissociation curves, computed (isolated molecules, molecules kept rigid in the shapes that they have in contact, zero with the same shapes far apart, machine-learned potential, ±0.4 kJ/mol):

**OCB(O)O and pyridine, c1ccncc1, H···N**

{"distance_angstrom": 1.42, "interaction_energy_kj_per_mol": -11.3}
{"distance_angstrom": 1.62, "interaction_energy_kj_per_mol": -38.8}
{"distance_angstrom": 1.82, "interaction_energy_kj_per_mol": -44.7}
{"distance_angstrom": 2.02, "interaction_energy_kj_per_mol": -41.7}
{"distance_angstrom": 2.22, "interaction_energy_kj_per_mol": -35.7}
{"distance_angstrom": 2.52, "interaction_energy_kj_per_mol": -26.2}
{"distance_angstrom": 2.82, "interaction_energy_kj_per_mol": -18.5}
{"distance_angstrom": 3.32, "interaction_energy_kj_per_mol": -10.3}
{"distance_angstrom": 3.82, "interaction_energy_kj_per_mol": -5.9}
{"distance_angstrom": 4.82, "interaction_energy_kj_per_mol": -2.2}
{"distance_angstrom": 5.82, "interaction_energy_kj_per_mol": -0.8}
{"distance_angstrom": 7.82, "interaction_energy_kj_per_mol": -0.2}

**CC/C=N/N and acetamide, CC(N)=O, N···H**

{"distance_angstrom": 1.64, "interaction_energy_kj_per_mol": -22.1}
{"distance_angstrom": 1.84, "interaction_energy_kj_per_mol": -38.6}
{"distance_angstrom": 2.04, "interaction_energy_kj_per_mol": -42.3}
{"distance_angstrom": 2.24, "interaction_energy_kj_per_mol": -40.2}
{"distance_angstrom": 2.44, "interaction_energy_kj_per_mol": -35.7}
{"distance_angstrom": 2.74, "interaction_energy_kj_per_mol": -28.2}
{"distance_angstrom": 3.04, "interaction_energy_kj_per_mol": -21.6}
{"distance_angstrom": 3.54, "interaction_energy_kj_per_mol": -13.6}
{"distance_angstrom": 4.04, "interaction_energy_kj_per_mol": -8.6}
{"distance_angstrom": 5.04, "interaction_energy_kj_per_mol": -3.8}
{"distance_angstrom": 6.04, "interaction_energy_kj_per_mol": -1.9}
{"distance_angstrom": 8.04, "interaction_energy_kj_per_mol": -0.7}

**BrC1=CC1 and methane, C, Br···C**

{"distance_angstrom": 3.64, "interaction_energy_kj_per_mol": -3.0}
{"distance_angstrom": 3.84, "interaction_energy_kj_per_mol": -5.2}
{"distance_angstrom": 4.04, "interaction_energy_kj_per_mol": -5.7}
{"distance_angstrom": 4.24, "interaction_energy_kj_per_mol": -5.4}
{"distance_angstrom": 4.44, "interaction_energy_kj_per_mol": -4.8}
{"distance_angstrom": 4.74, "interaction_energy_kj_per_mol": -3.7}
{"distance_angstrom": 5.04, "interaction_energy_kj_per_mol": -2.7}
{"distance_angstrom": 5.54, "interaction_energy_kj_per_mol": -1.6}
{"distance_angstrom": 6.04, "interaction_energy_kj_per_mol": -1.0}
{"distance_angstrom": 7.04, "interaction_energy_kj_per_mol": -0.4}
{"distance_angstrom": 8.04, "interaction_energy_kj_per_mol": -0.2}
{"distance_angstrom": 10.04, "interaction_energy_kj_per_mol": 0.0}

**phenol, Oc1ccccc1 and neopentane, CC(C)(C)C, C···C**

{"distance_angstrom": 3.25, "interaction_energy_kj_per_mol": -6.2}
{"distance_angstrom": 3.45, "interaction_energy_kj_per_mol": -11.3}
{"distance_angstrom": 3.65, "interaction_energy_kj_per_mol": -12.5}
{"distance_angstrom": 3.85, "interaction_energy_kj_per_mol": -11.8}
{"distance_angstrom": 4.05, "interaction_energy_kj_per_mol": -10.4}
{"distance_angstrom": 4.35, "interaction_energy_kj_per_mol": -8.1}
{"distance_angstrom": 4.65, "interaction_energy_kj_per_mol": -6.0}
{"distance_angstrom": 5.15, "interaction_energy_kj_per_mol": -3.6}
{"distance_angstrom": 5.65, "interaction_energy_kj_per_mol": -2.2}
{"distance_angstrom": 6.65, "interaction_energy_kj_per_mol": -0.9}
{"distance_angstrom": 7.65, "interaction_energy_kj_per_mol": -0.4}
{"distance_angstrom": 9.65, "interaction_energy_kj_per_mol": -0.1}

**ethylene, C=C and cyclopentadiene, C1=CCC=C1, C···C**

{"distance_angstrom": 3.28, "interaction_energy_kj_per_mol": -4.3}
{"distance_angstrom": 3.48, "interaction_energy_kj_per_mol": -8.9}
{"distance_angstrom": 3.68, "interaction_energy_kj_per_mol": -9.9}
{"distance_angstrom": 3.88, "interaction_energy_kj_per_mol": -9.3}
{"distance_angstrom": 4.08, "interaction_energy_kj_per_mol": -8.1}
{"distance_angstrom": 4.38, "interaction_energy_kj_per_mol": -6.1}
{"distance_angstrom": 4.68, "interaction_energy_kj_per_mol": -4.4}
{"distance_angstrom": 5.18, "interaction_energy_kj_per_mol": -2.6}
{"distance_angstrom": 5.68, "interaction_energy_kj_per_mol": -1.5}
{"distance_angstrom": 6.68, "interaction_energy_kj_per_mol": -0.6}
{"distance_angstrom": 7.68, "interaction_energy_kj_per_mol": -0.3}
{"distance_angstrom": 9.68, "interaction_energy_kj_per_mol": -0.1}

**O=[N+]([O-])CBr and benzonitrile, N#Cc1ccccc1, C···N**

{"distance_angstrom": 2.79, "interaction_energy_kj_per_mol": -16.2}
{"distance_angstrom": 2.99, "interaction_energy_kj_per_mol": -28.7}
{"distance_angstrom": 3.19, "interaction_energy_kj_per_mol": -31.6}
{"distance_angstrom": 3.39, "interaction_energy_kj_per_mol": -30.0}
{"distance_angstrom": 3.59, "interaction_energy_kj_per_mol": -26.6}
{"distance_angstrom": 3.89, "interaction_energy_kj_per_mol": -21.2}
{"distance_angstrom": 4.19, "interaction_energy_kj_per_mol": -16.4}
{"distance_angstrom": 4.69, "interaction_energy_kj_per_mol": -10.9}
{"distance_angstrom": 5.19, "interaction_energy_kj_per_mol": -7.4}
{"distance_angstrom": 6.19, "interaction_energy_kj_per_mol": -3.8}
{"distance_angstrom": 7.19, "interaction_energy_kj_per_mol": -2.2}
{"distance_angstrom": 9.19, "interaction_energy_kj_per_mol": -1.0}